**Calculated bonds broken and formed (gas phase, 298.15 K, bond dissociation enthalpies in kJ/mol, ±2 kJ/mol)**

C=CCC=Cc1cccc(N)c1 + ClCl (chlorine) -> Cl (hydrogen chloride) + C=CC(Cl)C=Cc1cccc(N)c1; broken H-C in C=CCC=Cc1cccc(N)c1 311, Cl-Cl in ClCl (chlorine) 242; formed H-Cl in Cl (hydrogen chloride) 431, C-Cl in C=CC(Cl)C=Cc1cccc(N)c1 247; ΔH 553 - 678 = -125 kJ/mol